Vibrations of C#Cn1nnc(C[C@H]2C[C@@H]3[C@H]4CCC[C@@H]4O[C@H]3N2)n1, C13H17N5O, calculated (gas phase, harmonic)

Vibrational wavenumbers, cm⁻¹: 15, 27, 50, 65, 106, 116, 146, 156, 158, 223, 274, 294, 326, 347, 399, 412, 448, 455, 493, 538, 559, 594, 597, 622, 635, 644, 671, 683, 694, 739, 764, 815, 837, 858, 880, 890, 901, 936, 960, 983, 994, 1002, 1015, 1022, 1055, 1065, 1072, 1093, 1112, 1133, 1140, 1160, 1174, 1178, 1183, 1187, 1218, 1232, 1249, 1263, 1267, 1272, 1286, 1292, 1309, 1313, 1326, 1330, 1363, 1373, 1384, 1389, 1393, 1413, 1420, 1431, 1452, 1463, 1479, 1493, 1508, 1509, 1523, 1546, 2229, 2924, 2973, 3004, 3026, 3038, 3055, 3061, 3063, 3073, 3074, 3105, 3118, 3118, 3130, 3130, 3469, 3544
Zero-point energy: 8.153 eV
Entropy at 298.15 K (vibrations below 60 cm^-1 counted as 60): 534.2 J/(mol K)
Rotational constants (GHz): 1.202, 0.147, 0.137